Computed conformers (gas phase, atoms numbered as in the SMILES, hydrogens last, from a machine-learned potential, ±0.004 eV):

**Cc1cc(F)cc(C(C)C)c1**

conformer	shape	ΔE (eV)
1	C6-C7-C8-C9 -62°	0.000
2	C6-C7-C8-C9 119°	0.005

**CSc1cc(C(C)(C)C)[nH]n1**

conformer	shape	ΔE (eV)
1	C1-S2-C3-C4 -179°; C4-C5-C6-C7 0°	0.000
2	C1-S2-C3-C4 -179°; C4-C5-C6-C7 11°	0.002
3	C1-S2-C3-C4 179°; C4-C5-C6-C7 -146°	0.007
4	C1-S2-C3-C4 -179°; C4-C5-C6-C7 -81°	0.009
5	C1-S2-C3-C4 64°; C4-C5-C6-C7 164°	0.098

**CC(=O)[C@H]1CCC[C@@H](C(C)=O)O1**

conformer	shape	ΔE (eV)
1	C1-C2-C4-C5 -115°; C7-C8-C9-C10 111°; C2 on C4 equatorial; C9 on C8 equatorial	0.000
2	C1-C2-C4-C5 -116°; C7-C8-C9-C10 -61°; C2 on C4 equatorial; C9 on C8 equatorial	0.108
3	C1-C2-C4-C5 -103°; C7-C8-C9-C10 137°	0.237
4	C1-C2-C4-C5 -154°; C7-C8-C9-C10 123°	0.266
5	C1-C2-C4-C5 59°; C7-C8-C9-C10 -88°; C2 on C4 equatorial; C9 on C8 equatorial	0.317